Computed tautomers (isolated molecules, 298.15 K, from a machine-learned potential, ±1.5 kJ/mol):

tautomer A	tautomer B	ΔH (A to B) (kJ/mol)	ΔG (A to B) (kJ/mol)
CC(=NO)S(C)(=O)=O	CC(N=O)S(C)(=O)=O	66	68